Computed bond lengths and angles (isolated molecules, atoms numbered as in the SMILES, hydrogens last)

**CC(=O)[C@@H](c1ccccc1)c1ccc(F)cc1**

bond: length (Å)
C1-C2: 1.506
C2=O3: 1.209
C2-C4: 1.530
C4-C5: 1.521
C5:C6: 1.395
C6:C7: 1.392
C7:C8: 1.390
C8:C9: 1.391
C9:C10: 1.389
C4-C11: 1.510
C11:C12: 1.396
C12:C13: 1.388
C13:C14: 1.384
C14-F15: 1.344
C14:C16: 1.380
C16:C17: 1.392
C10:C5: 1.395
C17:C11: 1.392

angle: value (degrees)
C1-C2-O3: 122.4
C1-C2-C4: 115.2
O3-C2-C4: 122.3
C2-C4-C5: 108.6
C2-C4-C11: 113.5
C5-C4-C11: 112.8
C4-C5-C6: 121.7
C4-C5-C10: 119.4
C6-C5-C10: 118.9
C5-C6-C7: 120.4
C6-C7-C8: 120.3
C7-C8-C9: 119.6
C8-C9-C10: 120.0
C9-C10-C5: 120.7

**CC(=O)C[C@@H]1COC(=O)[C@@H]1C(N)=O**

bond: length (Å)
C1-C2: 1.505
C2=O3: 1.212
C2-C4: 1.514
C4-C5: 1.521
C5-C6: 1.526
C6-O7: 1.448
O7-C8: 1.340
C8=O9: 1.203
C8-C10: 1.521
C10-C11: 1.523
C11-N12: 1.345
C11=O13: 1.219
C10-C5: 1.531

angle: value (degrees)
C1-C2-O3: 122.1
C1-C2-C4: 116.3
O3-C2-C4: 121.7
C2-C4-C5: 112.6
C4-C5-C6: 111.8
C4-C5-C10: 112.7
C6-C5-C10: 99.8
C5-C6-O7: 105.3
C6-O7-C8: 110.2
O7-C8-O9: 122.4
O7-C8-C10: 109.1
O9-C8-C10: 128.5
C8-C10-C11: 118.1
C8-C10-C5: 102.8

**CC(=O)C[C@@H]1COC(=O)[C@H]1C(N)=O**

bond: length (Å)
C1-C2: 1.504
C2=O3: 1.213
C2-C4: 1.512
C4-C5: 1.515
C5-C6: 1.526
C6-O7: 1.446
O7-C8: 1.338
C8=O9: 1.203
C8-C10: 1.520
C10-C11: 1.524
C11-N12: 1.347
C11=O13: 1.218
C10-C5: 1.524

angle: value (degrees)
C1-C2-O3: 122.1
C1-C2-C4: 116.4
O3-C2-C4: 121.5
C2-C4-C5: 113.5
C4-C5-C6: 114.9
C4-C5-C10: 113.7
C6-C5-C10: 101.4
C5-C6-O7: 105.8
C6-O7-C8: 110.7
O7-C8-O9: 122.6
O7-C8-C10: 109.5
O9-C8-C10: 127.8
C8-C10-C11: 116.4
C8-C10-C5: 103.5

**O[C@@H](CC(F)F)[C@H](O)C(F)(F)F**

bond: length (Å)
O1-C2: 1.411
C2-C3: 1.515
C3-C4: 1.505
C4-F5: 1.358
C4-F6: 1.363
C2-C7: 1.527
C7-O8: 1.409
C7-C9: 1.524
C9-F10: 1.347
C9-F11: 1.325
C9-F12: 1.336

angle: value (degrees)
O1-C2-C3: 107.2
O1-C2-C7: 111.6
C3-C2-C7: 114.5
C2-C3-C4: 110.7
C3-C4-F5: 109.5
C3-C4-F6: 109.9
F5-C4-F6: 106.9
C2-C7-O8: 105.2
C2-C7-C9: 116.3
O8-C7-C9: 109.7
C7-C9-F10: 108.8
C7-C9-F11: 114.2
C7-C9-F12: 111.0
F10-C9-F11: 107.2

**O[C@H](CC(F)F)[C@H](O)C(F)(F)F**

bond: length (Å)
O1-C2: 1.425
C2-C3: 1.515
C3-C4: 1.504
C4-F5: 1.358
C4-F6: 1.363
C2-C7: 1.533
C7-O8: 1.397
C7-C9: 1.523
C9-F10: 1.325
C9-F11: 1.339
C9-F12: 1.346

angle: value (degrees)
O1-C2-C3: 106.6
O1-C2-C7: 109.5
C3-C2-C7: 110.5
C2-C3-C4: 111.8
C3-C4-F5: 109.5
C3-C4-F6: 109.6
F5-C4-F6: 107.0
C2-C7-O8: 111.2
C2-C7-C9: 111.3
O8-C7-C9: 110.4
C7-C9-F10: 112.0
C7-C9-F11: 110.4
C7-C9-F12: 111.8
F10-C9-F11: 107.9

**CS(=O)(=O)c1cccc2c(CO)c(C(=O)O)cc(C(N)=O)c12**

bond: length (Å)
C1-S2: 1.762
S2=O3: 1.436
S2=O4: 1.434
S2-C5: 1.787
C5:C6: 1.376
C6:C7: 1.403
C7:C8: 1.367
C8:C9: 1.420
C9:C10: 1.431
C10-C11: 1.513
C11-O12: 1.413
C10:C13: 1.379
C13-C14: 1.484
C14=O15: 1.210
C14-O16: 1.344
C13:C17: 1.411
C17:C18: 1.371
C18-C19: 1.500
C19-N20: 1.360
C19=O21: 1.218
C18:C22: 1.431
C22:C5: 1.433
C22:C9: 1.430

angle: value (degrees)
C1-S2-O3: 109.8
C1-S2-O4: 106.6
C1-S2-C5: 106.2
O3-S2-O4: 119.0
O3-S2-C5: 108.2
O4-S2-C5: 106.3
S2-C5-C6: 112.8
S2-C5-C22: 125.2
C6-C5-C22: 121.1
C5-C6-C7: 121.0
C6-C7-C8: 119.2
C7-C8-C9: 121.4
C8-C9-C10: 119.3
C8-C9-C22: 119.5